Geometry, computed (isolated molecules, Å, at the energy minimum)

C=C(C)c1cc[nH]n1, C6H8N2

Rotational constants (GHz): 4.762, 1.624, 1.220

16
C=C(C)c1cc[nH]n1
C -1.3127 1.7302 0.0890
C -0.9749 -1.2189 -0.6390
H -1.9991 -1.0167 -0.8927
H -0.6384 -3.3753 -1.1320
C -0.0123 -0.3294 -0.0996
C 1.0639 1.7645 0.8132
H -1.4109 2.7724 0.3563
H -2.1859 1.2352 -0.3111
C -0.3164 -2.4149 -0.7708
H 1.6992 -2.8654 -0.2868
H 1.8852 1.7298 0.0988
N 1.1561 -0.9479 0.0833
N 0.9451 -2.2069 -0.3295
H 1.4093 1.2545 1.7116
H 0.8431 2.8021 1.0535
C -0.1515 1.0866 0.2558

C=C(C)c1ccn[nH]1, C6H8N2

Rotational constants (GHz): 4.785, 1.610, 1.214

16
C=C(C)c1ccn[nH]1
C -0.3577 0.2523 0.2009
N -1.5225 -0.3399 -0.1683
C -2.1325 1.2694 1.0448
H -2.8120 1.9237 1.5628
H 0.4712 -2.3220 -0.5994
C 2.0791 0.3531 0.1182
N -2.6169 0.2564 0.3294
H 2.0780 1.2350 0.7418
C -0.7306 1.3180 1.0033
C 0.9389 -1.4780 -1.1095
C 0.9414 -0.2534 -0.2403
H 1.9549 -1.7627 -1.3695
H -1.6351 -1.1463 -0.7532
H 3.0348 -0.0279 -0.2107
H 0.3901 -1.3023 -2.0367
H -0.0811 2.0247 1.4865

C=CCc1cc(-c2ccc(C(F)(F)F)cc2)[nH]n1, C13H11F3N2

Rotational constants (GHz): 1.268, 0.144, 0.135

29
C=CCc1cc(-c2ccc(C(F)(F)F)cc2)[nH]n1
C 0.1823 4.0629 0.4511
C -1.0578 4.9498 -1.5345
C -0.2222 1.5030 0.1006
H 1.8944 -3.9985 0.1979
C 0.0438 4.4304 -0.9959
H -1.8832 -0.8162 0.0635
F -0.7536 -5.8176 0.9160
C -1.0557 -1.5111 0.0824
H -1.1089 5.1955 -2.5851
H -1.9356 5.1477 -0.9327
C 1.2926 -1.9477 0.3786
H -0.7351 4.3279 0.9799
N 1.5087 2.2112 1.3738
C 0.4753 2.6069 0.6348
H 0.9068 4.2379 -1.6236
F 0.5935 -5.8583 -0.7598
H 2.3032 -1.5966 0.5378
H -2.2801 -3.2209 -0.3336
H 1.0000 4.6202 0.9097
H -1.0707 1.5214 -0.5603
C -0.4699 -5.2251 -0.2539
C 0.4551 0.3902 0.5588
C -1.2817 -2.8619 -0.1314
N 1.4810 0.8683 1.3056
F -1.5032 -5.4633 -1.0680
C 0.2333 -1.0374 0.3412
C -0.2183 -3.7576 -0.0807
H 2.1362 0.3409 1.8521
C 1.0693 -3.3020 0.1757